Conformers (computed, gas phase, atoms numbered as in the SMILES, hydrogens last, ±0.1 kcal/mol)

COC(=O)COCC(C)=O:

conformer: shape | energy above the lowest (kcal/mol)
1: C1-O2-C3-O4 0°; O2-C3-C5-O6 -179°; C3-C5-O6-C7 -75°; C5-O6-C7-C8 167°; O6-C7-C8-C9 -24° | 0.00
2: C1-O2-C3-O4 0°; O2-C3-C5-O6 -180°; C3-C5-O6-C7 -75°; C5-O6-C7-C8 175°; O6-C7-C8-C9 -19° | 0.04
3: C1-O2-C3-O4 0°; O2-C3-C5-O6 -172°; C3-C5-O6-C7 -74°; C5-O6-C7-C8 -73°; O6-C7-C8-C9 -174° | 0.53
4: C1-O2-C3-O4 0°; O2-C3-C5-O6 -6°; C3-C5-O6-C7 -76°; C5-O6-C7-C8 174°; O6-C7-C8-C9 -8° | 1.14
5: C1-O2-C3-O4 -1°; O2-C3-C5-O6 -177°; C3-C5-O6-C7 89°; C5-O6-C7-C8 -70°; O6-C7-C8-C9 -75° | 1.53

N#CCOc1cccc(C#N)c1:

1: C2-C3-O4-C5 -73°; C3-O4-C5-C6 6° | 0.00
2: C2-C3-O4-C5 -73°; C3-O4-C5-C6 -177° | 0.04
3: C2-C3-O4-C5 180°; C3-O4-C5-C6 -180° | 0.64
4: C2-C3-O4-C5 179°; C3-O4-C5-C6 0° | 1.07
5: C2-C3-O4-C5 -68°; C3-O4-C5-C6 -76° | 2.06